Vibrations, calculated (gas phase, harmonic)

C=CC1=C[C@@H](C(F)(F)F)C1, C7H7F3:

Frequencies (harmonic, cm-1): 61, 68, 133, 175, 216, 273, 335, 387, 419, 509, 534, 591, 637, 664, 704, 793, 855, 936, 938, 965, 996, 1010, 1024, 1031, 1117, 1161, 1190, 1219, 1221, 1243, 1309, 1315, 1341, 1405, 1445, 1482, 1621, 1695, 3070, 3091, 3128, 3149, 3169, 3215, 3246
Zero-point energy: 3.415 eV
Entropy at 298.15 K (vibrations below 60 cm^-1 counted as 60): 399.3 J/(mol K)
Rotational constants (GHz): 3.313, 0.718, 0.683

C=CC1=C[C@@H](CO)C1, C7H10O:

Frequencies (harmonic, cm-1): 70, 132, 165, 183, 262, 294, 346, 384, 496, 585, 639, 703, 780, 853, 887, 935, 956, 977, 996, 1013, 1026, 1060, 1109, 1143, 1178, 1213, 1232, 1255, 1313, 1325, 1341, 1383, 1429, 1444, 1474, 1516, 1616, 1689, 3003, 3052, 3061, 3090, 3120, 3150, 3163, 3181, 3246, 3809
Zero-point energy: 4.171 eV
Entropy at 298.15 K (vibrations below 60 cm^-1 counted as 60): 372.5 J/(mol K)
Rotational constants (GHz): 4.604, 1.173, 1.136